Computed weakest bonds of unstable molecules (isolated molecules, 298.15 K, machine-learned potential, ±2 kJ/mol)

| molecule | weakest bond | bond dissociation enthalpy (kJ/mol) |
| --- | --- | --- |
| CC(=O)OCOC(=O)CN[N+](=O)[O-] | N-N | 208.6 |